Calculated positions (Å), relaxed molecules. Atoms in the order of the SMILES, hydrogens last

N=CC=O

Angles: N1–C2–C3 118°, C2–C3–O4 122°

7
N=CC=O
N 1.221 0.661 -0.114
C 0.129 0.216 0.366
C -0.727 -0.621 -0.520
O -1.777 -1.089 -0.150
H 1.724 1.217 0.575
H -0.243 0.391 1.375
H -0.326 -0.777 -1.534

O=C(OO)[C@H]1CCCO1

Angles: O1–C2–O3 123°, O1–C2–C5 127°, O3–C2–C5 111°, C2–O3–O4 110°, C2–C5–C6 110°, C2–C5–O9 110°, C6–C5–O9 106°, C5–C6–C7 101°, C6–C7–C8 103°, C7–C8–O9 107°, C5–O9–C8 110°

17
O=C(OO)[C@H]1CCCO1
O -0.735 1.718 0.596
C -0.296 0.768 1.196
O -0.652 0.481 2.461
O -1.629 1.425 2.935
C 0.655 -0.285 0.658
C -0.121 -1.305 -0.175
C -0.212 -0.588 -1.521
C 1.088 0.217 -1.571
O 1.579 0.301 -0.221
H -1.683 2.018 2.157
H 1.195 -0.730 1.491
H -1.090 -1.558 0.250
H 0.476 -2.212 -0.251
H -1.069 0.081 -1.535
H -0.299 -1.279 -2.357
H 0.934 1.224 -1.951
H 1.858 -0.277 -2.163